## Tautomeric equilibria, computed (isolated molecules, 298.15 K, from a machine-learned potential, ±0.02 eV)

tautomer A: tautomer B, ΔH (A to B) (eV), ΔG (A to B) (eV), B at equilibrium (%)
NC(C(=O)OCF)C1CC1: NC(=C1CC1)C(O)OCF, 1.184, 1.179, <1
NC(C(=O)OCF)C1CC1: NC(=C(O)OCF)C1CC1, 0.983, 0.975, <1
NC(C(=O)OCF)C1CC1: N=C(C1CC1)C(O)OCF, 0.581, 0.594, <1
NC(C(=O)OCO)C(F)(F)F: NC(=C(O)OCO)C(F)(F)F, 0.929, 0.924, <1
NC(C(=O)OCO)C(F)(F)F: N=C(C(O)OCO)C(F)(F)F, 1.036, 1.035, <1
NC(C(=O)OCO)C1CC1: NC(=C1CC1)C(O)OCO, 1.349, 1.322, <1
NC(C(=O)OCO)C1CC1: N=C(C1CC1)C(O)OCO, 0.734, 0.742, <1
NC(C(=O)OCO)C1CC1: NC(=C(O)OCO)C1CC1, 0.981, 0.987, <1
NC(C(=O)OCO)c1ccccc1: NC(=C(O)OCO)c1ccccc1, 0.949, 0.948, <1
NC(C(=O)OCO)c1ccccc1: N=C(c1ccccc1)C(O)OCO, 0.734, 0.750, <1
NC(C(=O)OCS)[N+](=O)[O-]: NC(C(=O)OCS)=[N+]([O-])O, 0.237, 0.273, <1
NC(C(=O)OCS)[N+](=O)[O-]: N=C(C(O)OCS)[N+](=O)[O-], 1.026, 1.011, <1
NC(C(=O)OCS)[N+](=O)[O-]: NC(=C(O)OCS)[N+](=O)[O-], 0.626, 0.648, <1
NC(C(=O)OCS)c1ccccc1: N=C(c1ccccc1)C(O)OCS, 0.689, 0.703, <1
NC(C(=O)OCS)c1ccccc1: NC(=C(O)OCS)c1ccccc1, 0.991, 0.964, <1
NC(C(=O)OC[N+](=O)[O-])c1ccccc1: N=C(c1ccccc1)C(O)OC=[N+]([O-])O, 1.228, 1.259, <1
NC(C(=O)OC[N+](=O)[O-])c1ccccc1: NC(=C(O)OC[N+](=O)[O-])c1ccccc1, 0.774, 0.786, <1
NC(C(=O)OC[N+](=O)[O-])c1ccccc1: NC(=C(O)OC=[N+]([O-])O)c1ccccc1, 1.395, 1.395, <1
NC(C(=O)OC[N+](=O)[O-])c1ccccc1: N=C(c1ccccc1)C(O)OC[N+](=O)[O-], 0.547, 0.569, <1
NC(C(=O)OCc1ccccc1)C(F)(F)F: NC(=C(O)OCc1ccccc1)C(F)(F)F, 0.879, 0.890, <1
NC(C(=O)OCc1ccccc1)C(F)(F)F: N=C(C(O)OCc1ccccc1)C(F)(F)F, 1.012, 1.016, <1
NC(C(=O)OCc1ccccc1)C1CC1: NC(=C1CC1)C(O)OCc1ccccc1, 1.334, 1.318, <1
NC(C(=O)OCc1ccccc1)C1CC1: N=C(C1CC1)C(O)OCc1ccccc1, 0.738, 0.742, <1
NC(C(=O)OCc1ccccc1)C1CC1: NC(=C(O)OCc1ccccc1)C1CC1, 1.039, 1.044, <1
NC(C(=O)OCc1ccccc1)[N+](=O)[O-]: N=C(C(O)OCc1ccccc1)[N+](=O)[O-], 1.126, 1.127, <1
NC(C(=O)OCc1ccccc1)[N+](=O)[O-]: NC(C(=O)OCc1ccccc1)=[N+]([O-])O, 0.233, 0.272, <1
NC(C(=O)OCc1ccccc1)[N+](=O)[O-]: NC(=C(O)OCc1ccccc1)[N+](=O)[O-], 0.621, 0.626, <1
NC(C(=O)OCc1ccccc1)c1ccccc1: N=C(c1ccccc1)C(O)OCc1ccccc1, 0.735, 0.745, <1
NC(C(=O)OCc1ccccc1)c1ccccc1: NC(=C(O)OCc1ccccc1)c1ccccc1, 0.913, 0.914, <1
NC(C=O)C(=O)OCC1CC1: NC(=CO)C(=O)OCC1CC1, -0.051, -0.061, 91
NC(C=O)C(=O)OCC1CC1: N=C(C=O)C(O)OCC1CC1, 0.927, 0.940, <1
NC(C=O)C(=O)OCC1CC1: NC(C=O)=C(O)OCC1CC1, 0.539, 0.554, <1
NC(C=O)C(=O)OCC1CC1: N=C(CO)C(=O)OCC1CC1, 0.138, 0.149, <1